## Geometry of C#C[C@H]1CC[C@H]2CCCC[C@@]2(NN)N1, C11H19N3 (computed, gas phase, Å, at the energy minimum)

33
C11H19N3
C -1.7282 -0.8546 4.2762
C -1.4911 -0.7569 3.0981
C -1.2187 -0.5820 1.6709
C -2.0429 0.5832 1.0949
C -1.4590 1.0428 -0.2513
C -0.5731 -0.0328 -0.8781
C -0.1209 0.3136 -2.2981
C 0.9198 1.4264 -2.3466
C 2.1281 1.0519 -1.4981
C 1.6925 0.7728 -0.0653
C 0.6273 -0.3206 0.0433
N 1.2599 -1.5682 -0.3901
N 0.4147 -2.6792 -0.0777
N 0.2213 -0.4183 1.4606
H -1.9337 -0.9539 5.3127
H -1.5030 -1.5012 1.1578
H -2.0448 1.4030 1.8143
H -3.0774 0.2556 0.9840
H -2.2622 1.2964 -0.9441
H -0.8810 1.9575 -0.1083
H -1.1497 -0.9583 -0.9377
H 0.3079 -0.5821 -2.7504
H -0.9981 0.5866 -2.8892
H 0.4920 2.3629 -1.9771
H 1.2215 1.6062 -3.3794
H 2.6031 0.1631 -1.9162
H 2.8685 1.8534 -1.5042
H 2.5444 0.4842 0.5580
H 1.2859 1.6906 0.3672
H 2.1260 -1.6496 0.1357
H 0.5136 -2.9260 0.9021
H 0.7199 -3.4598 -0.6401
H 0.5376 0.3936 1.9760

Rotational constants (GHz): 1.205, 0.511, 0.451